# Tautomers (calculated, isolated molecules, 298.15 K, from a machine-learned potential, ±0.5 kcal/mol)

| tautomer A | tautomer B | ΔH (A to B) (kcal/mol) | ΔG (A to B) (kcal/mol) | B at equilibrium (%) |
| --- | --- | --- | --- | --- |
| CC(=O)OC1CC(C(C)(C)C)OC1=O | C=C(O)OC1CC(C(C)(C)C)OC1=O | 24.1 | 25.5 | <1 |
| CC(=O)OC1CC(C(C)(C)C)OC1=O | CC(=O)OC1=C(O)OC(C(C)(C)C)C1 | 24.3 | 24.5 | <1 |
| CC(=O)OC1CC(C(C)(C)C)OC1=O | C=C(O)OC1=C(O)OC(C(C)(C)C)C1 | 52.9 | 53.3 | <1 |
| Cc1ccc(C(CC2CC2)C(=O)O)cc1 | Cc1ccc(C(CC2CC2)=C(O)O)cc1 | 22.1 | 22.0 | <1 |
| CC(=O)OCC(=O)C=CCC#N | CC(=O)OCC(O)=CC=CC#N | 0.2 | 0.9 | 18 |
| CC(=O)OCC(=O)C=CCC#N | CC(=O)OC=C(O)C=CCC#N | 6.2 | 5.9 | <1 |
| CC(=O)OCC(=O)C=CCC#N | C=C(O)OCC(=O)CC=CC#N | 23.8 | 25.2 | <1 |
| CC(=O)OCC(=O)C=CCC#N | C=C(O)OC=C(O)CC=CC#N | 33.1 | 34.9 | <1 |
| O=C(O)CCC(=O)NCCCl | OC(O)=CCC(O)=NCCCl | 37.6 | 37.1 | <1 |
| O=C(O)CCC(=O)NCCCl | OC(O)=CC=C(O)NCCCl | 47.6 | 47.6 | <1 |
| O=C(O)CCC(=O)NCCCl | O=C(O)CC=C(O)NCCCl | 23.4 | 23.6 | <1 |
| O=C(O)CCC(=O)NCCCl | O=C(CC=C(O)O)NCCCl | 21.2 | 21.3 | <1 |